**Calculated geometry (isolated molecules, Å, at the energy minimum)**

**C#CC(=N)C[Si](C)(C)C, C7H13NSi**

22
C#CC(=N)C[Si](C)(C)C C7H13NSi
H 2.31 -1.57 1.86
C -0.73 -0.35 1.68
Si 0.59 -0.57 0.39
H 3.06 -0.81 0.46
N -0.88 0.67 -2.61
H 1.41 0.75 -1.51
H -1.82 0.91 -2.92
C 0.64 0.93 -0.76
H -3.19 3.20 0.34
C -0.66 1.17 -1.46
H -1.72 -0.26 1.23
H 2.49 0.18 1.80
H -0.75 -1.20 2.36
H 1.01 -2.22 -1.41
H 0.22 -2.98 -0.02
H 0.92 1.81 -0.18
C 2.27 -0.70 1.20
H -0.72 -2.00 -1.15
C -1.64 1.96 -0.76
C -2.46 2.62 -0.17
C 0.24 -2.09 -0.64
H -0.56 0.55 2.27

Rotational constants (GHz): 1.984, 0.909, 0.786

**CC(C)[C@@H](C)Cc1ccccc1, C12H18**

30
CC(C)[C@@H](C)Cc1ccccc1 C12H18
C -2.78 0.39 -0.54
C -1.37 -0.19 -0.58
H 0.86 -1.25 1.88
C -1.68 -1.80 1.39
H 2.09 -0.70 -1.41
H -2.76 -1.61 1.40
H -1.37 -2.01 2.41
H -2.87 1.18 0.21
C -1.28 -1.29 -1.63
H -1.95 -2.12 -1.38
H 3.66 3.22 -0.67
H -0.27 -1.68 -1.73
H -3.05 0.81 -1.50
H 1.08 1.36 2.19
H -1.51 -2.71 0.80
H -1.06 0.23 1.48
H -3.52 -0.38 -0.30
C 2.38 2.41 0.85
C 3.05 2.38 -0.37
C 1.48 0.20 0.43
C 1.60 1.33 1.24
C 2.17 0.17 -0.78
C -0.90 -0.62 0.82
H 3.48 1.22 -2.12
H 0.80 -1.82 0.22
H -0.70 0.62 -0.89
C 0.60 -0.95 0.86
H 2.46 3.28 1.49
H -1.59 -0.91 -2.60
C 2.95 1.25 -1.18

Rotational constants (GHz): 1.657, 0.536, 0.509

**C=C[C@@H](OC/C=C/CC(C)=O)C(F)F, C10H14F2O2**

28
C=C[C@@H](OC/C=C/CC(C)=O)C(F)F C10H14F2O2
O -2.43 0.22 3.24
H 1.45 1.11 0.77
C -0.53 0.88 -0.01
H 3.57 -1.38 -0.99
H 1.15 -0.76 -1.05
C 0.83 1.49 -0.05
C -2.97 -0.35 2.32
H -2.24 -1.67 0.84
H -2.92 -0.20 0.19
O 1.47 1.27 -1.31
F 0.54 -0.25 -3.43
H 0.77 2.58 0.04
C -4.37 -0.90 2.44
C -2.28 -0.59 0.99
C 1.88 -0.07 -1.50
C 1.82 -0.29 -2.99
C -0.92 0.01 0.92
H 3.74 1.63 -0.43
C 4.05 0.59 -0.46
H -1.22 1.19 -0.79
H -0.22 -0.27 1.70
H -4.36 -1.98 2.30
H -5.01 -0.48 1.67
F 2.29 -1.54 -3.28
H -4.78 -0.67 3.42
H 2.40 0.44 -3.55
C 3.25 -0.35 -0.95
H 5.03 0.34 -0.08

Rotational constants (GHz): 1.171, 0.258, 0.233

**C[C@@H]1CN[C@@H]2NCCC[C@@H]21, C8H16N2**

26
C[C@@H]1CN[C@@H]2NCCC[C@@H]21 C8H16N2
H -1.49 -0.46 -0.36
H -0.39 0.34 -2.39
H -0.80 -1.01 2.56
C 0.55 0.55 -1.87
H -0.68 3.09 -1.79
H 1.70 -1.55 1.81
N 1.30 -1.70 0.89
C 1.30 -0.45 0.17
H -1.01 3.11 -0.06
H 2.27 0.02 0.36
H -0.32 -2.66 0.04
C -0.02 -2.30 1.03
H 1.21 2.11 -0.56
H 0.07 -3.17 1.68
H 0.43 1.08 1.44
C -1.16 -0.12 0.63
C 0.30 1.52 -0.70
H 1.24 0.97 -2.59
C -0.86 2.46 -0.92
C -1.07 -1.33 1.55
H 1.87 -1.06 -1.71
C 0.20 0.57 0.50
N 1.06 -0.69 -1.25
H -1.79 1.91 -1.09
H -2.04 -1.83 1.62
H -1.91 0.59 0.99

Rotational constants (GHz): 2.297, 1.161, 0.911